A relaxed molecule: calculated positions (bohr); atoms in the order of the SMILES, hydrogens last

{"atoms": ["C", "S", "O", "C", "C", "O", "C", "N", "N", "H", "H", "H", "H", "H", "H"],
 "positions": [[-0.742, 3.766, -0.26], [-2.968, 1.41, -1.263], [-2.05, 0.406, -3.713], [-2.243, -0.937, 1.147], [0.546, -1.477, 1.441], [1.673, -0.901, 3.371], [1.737, -2.643, -0.717], [4.172, -3.087, -0.496], [6.246, -3.441, -0.185], [1.168, 3.024, -0.435], [-1.143, 4.299, 1.685], [-0.998, 5.373, -1.511], [-2.99, -0.245, 2.936], [-3.288, -2.605, 0.54], [0.882, -2.942, -2.536]]}

Bonds of each atom but hydrogen, with their lengths:
C1: S2 3.393, H10 2.057, H11 2.056, H12 2.053
S2: C1 3.393, O3 2.802, C4 3.441
O3: S2 2.802
C4: S2 3.441, C5 2.856, H13 2.058, H14 2.060
C5: C4 2.856, O6 2.308, C7 2.727
O6: C5 2.308
C7: C5 2.727, N8 2.485, H15 2.032
N8: C7 2.485, N9 2.127
N9: N8 2.127

Double bonds: S2=O3, C5=O6, C7=N8, N8=N9

SMILES: C[S@@](=O)CC(=O)C=[N+]=[N-]